Conformers, computed (isolated molecules, atoms numbered as in the SMILES, hydrogens last, machine-learned potential, ±0.4 kJ/mol)

C=C[C@H]1CC[C@@](Cl)(C(=O)OC)[C@]1(S)C=O

conformer: shape, energy above the lowest (kJ/mol)
- 1: C1-C2-C3-C4 8°; C5-C6-C8-O9 148°; C6-C8-O10-C11 -176°; C6-C12-S13-H27 -64°; C6-C12-C14-O15 -121°, 0.00
- 2: C1-C2-C3-C4 7°; C5-C6-C8-O9 -15°; C6-C8-O10-C11 176°; C6-C12-S13-H27 -65°; C6-C12-C14-O15 -119°, 4.10
- 3: C1-C2-C3-C4 137°; C5-C6-C8-O9 1°; C6-C8-O10-C11 -179°; C6-C12-S13-H27 173°; C6-C12-C14-O15 -122°, 5.67
- 4: C1-C2-C3-C4 141°; C5-C6-C8-O9 150°; C6-C8-O10-C11 -177°; C6-C12-S13-H27 152°; C6-C12-C14-O15 -121°, 7.90

C=C[C@H]1CC[C@@](Cl)(C(=O)OC)[C@@]1(S)C=O

- 1: C1-C2-C3-C4 130°; C5-C6-C8-O9 157°; C6-C8-O10-C11 -178°; C6-C12-S13-H27 51°; C6-C12-C14-O15 -2°, 0.00
- 2: C1-C2-C3-C4 8°; C5-C6-C8-O9 157°; C6-C8-O10-C11 -179°; C6-C12-S13-H27 53°; C6-C12-C14-O15 -3°, 0.98
- 3: C1-C2-C3-C4 129°; C5-C6-C8-O9 -24°; C6-C8-O10-C11 180°; C6-C12-S13-H27 -147°; C6-C12-C14-O15 -4°, 5.81
- 4: C1-C2-C3-C4 127°; C5-C6-C8-O9 124°; C6-C8-O10-C11 -180°; C6-C12-S13-H27 -153°; C6-C12-C14-O15 79°, 9.93

CC(C)(C)C=C=CCCCO

- 1: C1-C2-C5-C6 123°; C6-C7-C8-C9 -101°; C7-C8-C9-C10 55°; C8-C9-C10-O11 54°; C9-C10-O11-H29 -76°, 0.00
- 2: C1-C2-C5-C6 -120°; C6-C7-C8-C9 -1°; C7-C8-C9-C10 179°; C8-C9-C10-O11 -63°; C9-C10-O11-H29 180°, 2.90
- 3: C1-C2-C5-C6 121°; C6-C7-C8-C9 -1°; C7-C8-C9-C10 -177°; C8-C9-C10-O11 62°; C9-C10-O11-H29 64°, 3.07
- 4: C1-C2-C5-C6 1°; C6-C7-C8-C9 -117°; C7-C8-C9-C10 67°; C8-C9-C10-O11 64°; C9-C10-O11-H29 -173°, 3.33
- 5: C1-C2-C5-C6 -121°; C6-C7-C8-C9 -114°; C7-C8-C9-C10 -177°; C8-C9-C10-O11 -179°; C9-C10-O11-H29 -180°, 5.57

BrCCCCCC1CC1

- 1: Br1-C2-C3-C4 180°; C2-C3-C4-C5 -180°; C3-C4-C5-C6 179°; C4-C5-C6-C7 -178°; C5-C6-C7-C8 -155°, 0.00
- 2: Br1-C2-C3-C4 -66°; C2-C3-C4-C5 -179°; C3-C4-C5-C6 176°; C4-C5-C6-C7 65°; C5-C6-C7-C8 80°, 0.87
- 3: Br1-C2-C3-C4 67°; C2-C3-C4-C5 179°; C3-C4-C5-C6 179°; C4-C5-C6-C7 64°; C5-C6-C7-C8 -162°, 1.15
- 4: Br1-C2-C3-C4 61°; C2-C3-C4-C5 56°; C3-C4-C5-C6 58°; C4-C5-C6-C7 175°; C5-C6-C7-C8 84°, 1.41
- 5: Br1-C2-C3-C4 180°; C2-C3-C4-C5 179°; C3-C4-C5-C6 -179°; C4-C5-C6-C7 -64°; C5-C6-C7-C8 92°, 1.56

N#CCc1ccc(N)o1

- 1: C2-C3-C4-C5 -1°; C6-C7-N8-H14 -147°, 0.00
- 2: C2-C3-C4-C5 -114°; C6-C7-N8-H14 21°, 0.90

O=C(O)/C(=C/[C@H]1CO1)C1CC1

- 1: O1-C2-O3-H12 0°; O1-C2-C4-C5 171°; C4-C5-C6-C7 152°; C2-C4-C9-C10 -132°, 0.00
- 2: O1-C2-O3-H12 1°; O1-C2-C4-C5 -171°; C4-C5-C6-C7 138°; C2-C4-C9-C10 137°, 0.02
- 3: O1-C2-O3-H12 -1°; O1-C2-C4-C5 11°; C4-C5-C6-C7 141°; C2-C4-C9-C10 137°, 1.03
- 4: O1-C2-O3-H12 0°; O1-C2-C4-C5 -9°; C4-C5-C6-C7 153°; C2-C4-C9-C10 -64°, 1.04